**Bond dissociation enthalpies (computed, gas phase, 298.15 K, ±0.5 kcal/mol)**

**CN(C)c1ccc([Si](C)(C)C)cc1**

bond	radicals formed	bond dissociation enthalpy (kcal/mol)
C-N	methyl radical ([CH3]) + C[N]c1ccc([Si](C)(C)C)cc1	69.9
C-N	C[N]C + C[Si](C)(C)c1cc[c]cc1	94.7
C-Si	CN(C)c1cc[c]cc1 + C[Si](C)C	104.7
C-Si	CN(C)c1ccc([Si](C)C)cc1 + methyl radical ([CH3])	91.1
C-H	[CH2]N(C)c1ccc([Si](C)(C)C)cc1 + hydrogen atom ([H])	90.1
C-H	CN(C)c1[c]cc([Si](C)(C)C)cc1 + hydrogen atom ([H])	110.8
C-H	CN(C)c1c[c]c([Si](C)(C)C)cc1 + hydrogen atom ([H])	110.3
C-H	[CH2][Si](C)(C)c1ccc(N(C)C)cc1 + hydrogen atom ([H])	101.4

**CC#Cc1cnn[nH]1**

bond	radicals formed	bond dissociation enthalpy (kcal/mol)
C-C	methyl radical ([CH3]) + [C]#Cc1cnn[nH]1	124.0
C-C	[C]#CC + [c]1cnn[nH]1	148.0
C-H	[CH2]C#Cc1cnn[nH]1 + hydrogen atom ([H])	89.0
C-H	CC#Cc1[c]nn[nH]1 + hydrogen atom ([H])	120.3
N-H	CC#CC1=CN=N[N]1 + hydrogen atom ([H])	101.8

**CC(=O)CNC(=O)C(N)Br**

bond	radicals formed	bond dissociation enthalpy (kcal/mol)
C-C	methyl radical ([CH3]) + NC(Br)C(=O)NC[C]=O	88.1
C-C	acetyl radical (C[C]=O) + [CH2]NC(=O)C(N)Br	78.6
C-N	[CH2]C(C)=O + [NH]C(=O)C(N)Br	92.7
C-N	CC(=O)C[NH] + NC(Br)[C]=O	101.2
C-C	CC(=O)CN[C]=O + N[CH]Br	85.4
C-N	CC(=O)CNC(=O)[CH]Br + amino radical ([NH2])	85.3
C-Br	CC(=O)CNC(=O)[CH]N + bromine atom ([Br])	56.0
C-H	[CH2]C(=O)CNC(=O)C(N)Br + hydrogen atom ([H])	96.3
C-H	CC(=O)[CH]NC(=O)C(N)Br + hydrogen atom ([H])	82.6
N-H	CC(=O)C[N]C(=O)C(N)Br + hydrogen atom ([H])	110.0
C-H	CC(=O)CNC(=O)[C](N)Br + hydrogen atom ([H])	86.5
N-H	CC(=O)CNC(=O)C([NH])Br + hydrogen atom ([H])	104.3

**CC(O)(O)CCl**

bond	radicals formed	bond dissociation enthalpy (kcal/mol)
C-C	methyl radical ([CH3]) + O[C](O)CCl	87.7
C-O	C[C](O)CCl + hydroxyl radical ([OH])	97.9
C-C	C[C](O)O + [CH2]Cl	87.2
C-Cl	[CH2]C(C)(O)O + chlorine atom ([Cl])	85.8
C-H	[CH2]C(O)(O)CCl + hydrogen atom ([H])	103.3
O-H	CC([O])(O)CCl + hydrogen atom ([H])	108.8
C-H	CC(O)(O)[CH]Cl + hydrogen atom ([H])	100.2

**COC(=O)C1CCCC(C2CC2)C1**

bond	radicals formed	bond dissociation enthalpy (kcal/mol)
C-O	methyl radical ([CH3]) + [O]C(=O)C1CCCC(C2CC2)C1	87.3
C-O	methoxy radical (C[O]) + O=[C]C1CCCC(C2CC2)C1	100.0
C-C	CO[C]=O + [CH]1CCCC(C2CC2)C1	92.9
C-C	COC(=O)C1C[CH]CCC1 + [CH]1CC1	98.5
C-H	[CH2]OC(=O)C1CCCC(C2CC2)C1 + hydrogen atom ([H])	99.2
C-H	COC(=O)[C]1CCCC(C2CC2)C1 + hydrogen atom ([H])	90.9
C-H	COC(=O)C1[CH]CCC(C2CC2)C1 + hydrogen atom ([H])	99.8
C-H	COC(=O)C1C[CH]CC(C2CC2)C1 + hydrogen atom ([H])	99.0
C-H	COC(=O)C1CC[CH]C(C2CC2)C1 + hydrogen atom ([H])	99.6
C-H	COC(=O)C1CCC[C](C2CC2)C1 + hydrogen atom ([H])	96.4
C-H	COC(=O)C1CCCC([C]2CC2)C1 + hydrogen atom ([H])	106.6
C-H	COC(=O)C1CCCC(C2[CH]C2)C1 + hydrogen atom ([H])	108.8
C-H	COC(=O)C1[CH]C(C2CC2)CCC1 + hydrogen atom ([H])	100.1

**C1CCC2CCCC23CCCSC3CC1**

bond	radicals formed	bond dissociation enthalpy (kcal/mol)
C-H	[CH]1CCC2CCCC23CCCSC3CC1 + hydrogen atom ([H])	97.3
C-H	[CH]1CCCC2SCCCC23CCCC3C1 + hydrogen atom ([H])	96.5
C-H	[CH]1CCCCC2SCCCC23CCCC13 + hydrogen atom ([H])	96.2
C-H	C1CC[C]2CCCC23CCCSC3CC1 + hydrogen atom ([H])	92.2
C-H	[CH]1CCC23CCCSC2CCCCCC13 + hydrogen atom ([H])	96.9
C-H	[CH]1CC2CCCCCC3SCCCC23C1 + hydrogen atom ([H])	97.2
C-H	[CH]1CCC2CCCCCC3SCCCC123 + hydrogen atom ([H])	97.6
C-H	[CH]1CCSC2CCCCCC3CCCC132 + hydrogen atom ([H])	99.6
C-H	[CH]1CSC2CCCCCC3CCCC32C1 + hydrogen atom ([H])	100.3
C-H	[CH]1CCC23CCCC2CCCCCC3S1 + hydrogen atom ([H])	94.2
C-H	C1CC[C]2SCCCC23CCCC3CC1 + hydrogen atom ([H])	90.8
C-H	[CH]1CCCCC2CCCC23CCCSC13 + hydrogen atom ([H])	95.4
C-H	[CH]1CCCC2CCCC23CCCSC3C1 + hydrogen atom ([H])	98.3